Reaction enthalpies from bond strengths, calculated (isolated molecules, 298.15 K, bond dissociation enthalpies in kJ/mol, ±2 kJ/mol):

C=NCc1ccc(OC)cc1 + chlorine (ClCl) → C=NC(Cl)c1ccc(OC)cc1 + hydrogen chloride (Cl)
Broken: C-H in C=NCc1ccc(OC)cc1 319.3, Cl-Cl in chlorine (ClCl) 242.0
Formed: C-Cl in C=NC(Cl)c1ccc(OC)cc1 256.0, H-Cl in hydrogen chloride (Cl) 431.1
ΔH = 561.3 - 687.1 = -125.8 kJ/mol